Reaction enthalpies from bond strengths (calculated, isolated molecules, 298.15 K, bond dissociation enthalpies in kJ/mol, from a machine-learned potential, ±2 kJ/mol)

CC#COC(F)(F)F + C (methane) → CC#CC + OC(F)(F)F: ΔH -94 kJ/mol
  broken: C-O in CC#COC(F)(F)F 492, C-H in C (methane) 438
  formed: C-C in CC#CC 524, O-H in OC(F)(F)F 500